# Bonds broken and formed (computed, isolated molecules, 298.15 K, bond dissociation enthalpies in kcal/mol, ±0.5 kcal/mol)

Oc1ccc(F)cn1 + chloromethane (CCl) → methane (C) + Oc1ccc(F)c(Cl)n1; broken H-C in Oc1ccc(F)cn1 109.8, C-Cl in chloromethane (CCl) 83.6; formed H-C in methane (C) 104.7, C-Cl in Oc1ccc(F)c(Cl)n1 92.9; ΔH 193.4 - 197.6 = -4.2 kcal/mol